Calculated conformers (gas phase, atoms numbered as in the SMILES, hydrogens last, machine-learned potential, ±0.1 kcal/mol):

**C[C@H](c1ccc2ccncc2c1)[C@H]1CS[C@@H](C#N)C[C@@H]1NN**

{"conformer": "1", "shape": "C1-C2-C3-C4 -58°; C1-C2-C13-C14 -180°; C19-C20-N21-N22 167°; C20-N21-N22-H41 -86°; C2 on C13 axial; C17 on C16 equatorial; N21 on C20 axial", "relative_energy_kcal_per_mol": 0.00}
{"conformer": "2", "shape": "C1-C2-C3-C4 -58°; C1-C2-C13-C14 57°; C19-C20-N21-N22 -72°; C20-N21-N22-H41 -93°; C2 on C13 equatorial; C17 on C16 axial; N21 on C20 equatorial", "relative_energy_kcal_per_mol": 0.88}
{"conformer": "3", "shape": "C1-C2-C3-C4 145°; C1-C2-C13-C14 67°; C19-C20-N21-N22 77°; C20-N21-N22-H41 28°; C2 on C13 equatorial; C17 on C16 axial; N21 on C20 equatorial", "relative_energy_kcal_per_mol": 1.02}
{"conformer": "4", "shape": "C1-C2-C3-C4 164°; C1-C2-C13-C14 -81°; C19-C20-N21-N22 56°; C20-N21-N22-H41 -172°; C2 on C13 equatorial; C17 on C16 axial; N21 on C20 equatorial", "relative_energy_kcal_per_mol": 4.05}
{"conformer": "5", "shape": "C1-C2-C3-C4 -61°; C1-C2-C13-C14 -179°; C19-C20-N21-N22 55°; C20-N21-N22-H41 -178°; C2 on C13 axial; C17 on C16 equatorial; N21 on C20 axial", "relative_energy_kcal_per_mol": 4.57}

**C=C[C@H](Br)S/C=C/N(C)C**

{"conformer": "1", "shape": "C1-C2-C3-Br4 -114°; C2-C3-S5-C6 -172°; C3-S5-C6-C7 -97°; C6-C7-N8-C9 155°", "relative_energy_kcal_per_mol": 0.00}
{"conformer": "2", "shape": "C1-C2-C3-Br4 -116°; C2-C3-S5-C6 -178°; C3-S5-C6-C7 104°; C6-C7-N8-C9 -151°", "relative_energy_kcal_per_mol": 0.05}
{"conformer": "3", "shape": "C1-C2-C3-Br4 -116°; C2-C3-S5-C6 53°; C3-S5-C6-C7 96°; C6-C7-N8-C9 -155°", "relative_energy_kcal_per_mol": 0.07}
{"conformer": "4", "shape": "C1-C2-C3-Br4 -125°; C2-C3-S5-C6 -66°; C3-S5-C6-C7 -103°; C6-C7-N8-C9 152°", "relative_energy_kcal_per_mol": 0.36}

**FC(F)(F)/C(=C\CCl)C1CC1**

{"conformer": "1", "shape": "F1-C2-C5-C6 -170°; C5-C6-C7-Cl8 -128°; C2-C5-C9-C10 151°", "relative_energy_kcal_per_mol": 0.00}
{"conformer": "2", "shape": "F1-C2-C5-C6 -171°; C5-C6-C7-Cl8 115°; C2-C5-C9-C10 152°", "relative_energy_kcal_per_mol": 0.29}

**CCO[C@H](COC)[C@H](O)OC(=O)c1nc([N+](=O)[O-])cs1**

{"conformer": "1", "shape": "C1-C2-O3-C4 180°; C2-O3-C4-C5 -97°; O3-C4-C5-O6 180°; C4-C5-O6-C7 177°; O3-C4-C8-O9 -178°; hydrogen bond O9-H···O6 1.89 Å", "relative_energy_kcal_per_mol": 0.00}
{"conformer": "2", "shape": "C1-C2-O3-C4 74°; C2-O3-C4-C5 -120°; O3-C4-C5-O6 -179°; C4-C5-O6-C7 -83°; O3-C4-C8-O9 -176°; hydrogen bond O9-H···O6 1.93 Å", "relative_energy_kcal_per_mol": 0.42}
{"conformer": "3", "shape": "C1-C2-O3-C4 80°; C2-O3-C4-C5 -143°; O3-C4-C5-O6 -67°; C4-C5-O6-C7 179°; O3-C4-C8-O9 33°; hydrogen bond O9-H···O3 2.00 Å", "relative_energy_kcal_per_mol": 1.01}
{"conformer": "4", "shape": "C1-C2-O3-C4 -175°; C2-O3-C4-C5 -87°; O3-C4-C5-O6 72°; C4-C5-O6-C7 178°; O3-C4-C8-O9 -42°; hydrogen bond O9-H···O3 1.99 Å", "relative_energy_kcal_per_mol": 1.23}
{"conformer": "5", "shape": "C1-C2-O3-C4 -179°; C2-O3-C4-C5 -84°; O3-C4-C5-O6 164°; C4-C5-O6-C7 170°; O3-C4-C8-O9 -56°; hydrogen bond O9-H···O3 2.16 Å", "relative_energy_kcal_per_mol": 1.42}

**C#C[C@H]1CCC[C@H]1C(C)(C)C**

{"conformer": "1", "shape": "C6-C7-C8-C9 170°", "relative_energy_kcal_per_mol": 0.00}
{"conformer": "2", "shape": "C6-C7-C8-C9 -173°", "relative_energy_kcal_per_mol": 1.73}
{"conformer": "3", "shape": "C6-C7-C8-C9 -45°", "relative_energy_kcal_per_mol": 3.11}

**CSc1ccccc1OC(=O)c1ccccc1P(C)C**

{"conformer": "1", "shape": "C1-S2-C3-C4 -72°; C7-C8-O9-C10 110°; C8-O9-C10-O11 -11°; O9-C10-C12-C13 -25°; C16-C17-P18-C19 -97°", "relative_energy_kcal_per_mol": 0.00}
{"conformer": "2", "shape": "C1-S2-C3-C4 -114°; C7-C8-O9-C10 -105°; C8-O9-C10-O11 10°; O9-C10-C12-C13 -5°; C16-C17-P18-C19 12°", "relative_energy_kcal_per_mol": 0.64}
{"conformer": "3", "shape": "C1-S2-C3-C4 73°; C7-C8-O9-C10 -106°; C8-O9-C10-O11 -1°; O9-C10-C12-C13 145°; C16-C17-P18-C19 -89°", "relative_energy_kcal_per_mol": 1.02}
{"conformer": "4", "shape": "C1-S2-C3-C4 -114°; C7-C8-O9-C10 -98°; C8-O9-C10-O11 -1°; O9-C10-C12-C13 136°; C16-C17-P18-C19 15°", "relative_energy_kcal_per_mol": 1.50}